Enthalpies of isomers (calculated, gas phase, 298.15 K):

C7H9F2NO2 (±0.2 kcal/mol):

isomer                        enthalpy above the lowest of these (kcal/mol)
CC(=O)N[C@@H](C=O)/C=C\C(F)F  0.0
CC(=O)N[C@@H](C=O)/C=C/C(F)F  0.2

C8H12O3 (±0.2 kcal/mol):

isomer              enthalpy above the lowest of these (kcal/mol)
C=C(C=O)CO/C=C/CCO  0.0
C=C(C=O)CO/C=C\CCO  0.8

C13H25N3O5S2 (±0.3 kcal/mol):

isomer                                                     enthalpy above the lowest of these (kcal/mol)
CS(=O)(=O)[C@H]1CC[C@@](C=O)(NCNS(=O)(=O)[C@@H]2CCCN2)CC1  0.0
CS(=O)(=O)[C@H]1CC[C@](C=O)(NCNS(=O)(=O)[C@@H]2CCCN2)CC1   3.7

C6H9NO2 (±0.4 kcal/mol):

isomer                  enthalpy above the lowest of these (kcal/mol)
C=C(C)CC(=O)C(N)=O      0.0
NC(=O)CC(=O)C1CC1       3.2
N#CCCC(=O)CCO           7.3
O=C/C(CC1CC1)=N/O       60.3
O=CC/C(=N\O)C1CC1       60.7
CC#CC/C(CO)=N\O         74.9
C=CC/C(=N/O)[C@@H]1CO1  79.3
CC#C/C(COC)=N\O         86.3

C5H8N2O4 (±0.2 kcal/mol):

isomer                               enthalpy above the lowest of these (kcal/mol)
O=C(O)[C@@H]1CNC[C@H]1[N+](=O)[O-]   0.0
O=C(O)[C@@H]1CNC[C@@H]1[N+](=O)[O-]  1.2

C18H13NO (±0.9 kcal/mol):

isomer                             enthalpy above the lowest of these (kcal/mol)
c1ccc2[nH]c(Oc3cccc4ccccc34)cc2c1  0.0
COc1cccc(C#Cc2cc3ccccc3cn2)c1      42.5

C7H10FNO2 (±0.2 kcal/mol):

isomer                enthalpy above the lowest of these (kcal/mol)
CC(=O)NC/C=C/C(=O)CF  0.0
CC(=O)NC/C=C\C(=O)CF  0.3

C4H7NO3Si (±0.4 kcal/mol):

isomer                              enthalpy above the lowest of these (kcal/mol)
N#C[SiH2]OCCC(=O)O                  0.0
N#CCCO[SiH2]C(=O)O                  11.1
O=C1NC(=O)[C@H](O)[C@@H]1[SiH3]     17.0
NC(=O)C(=O)CC(=O)[SiH3]             38.5
O=C(O)CC(=O)/N=C\[SiH3]             40.2
N#CCOC(=O)OC[SiH3]                  49.0
CC#CCO[SiH2][N+](=O)[O-]            101.3
O=C(/C=C/[N+](=O)[O-])C[SiH3]       114.7
O=C[C@@H]([SiH3])/C=C\[N+](=O)[O-]  118.8